Tautomers, calculated (isolated molecules, 298.15 K, machine-learned potential, ±0.6 kcal/mol)

| tautomer A | tautomer B | ΔH (A to B) (kcal/mol) | ΔG (A to B) (kcal/mol) |
| --- | --- | --- | --- |
| CC(C)(C)C=C(O)C(=O)CS(C)(=O)=O | CC(C)(C)CC(=O)C(=O)CS(C)(=O)=O | -3.1 | -3.2 |
| CC(C)(C)C=C(O)C(O)=CS(C)(=O)=O | CC(C)(C)CC(=O)C(=O)CS(C)(=O)=O | -11.1 | -11.4 |
| CC(C)(C)CC(=O)C(O)=CS(C)(=O)=O | CC(C)(C)CC(=O)C(=O)CS(C)(=O)=O | -2.8 | -3.2 |